Bond dissociation enthalpies of C=Cc1ccc(NC(C)=O)s1 (computed, gas phase, 298.15 K, from a machine-learned potential, ±0.5 kcal/mol)

bond	radicals formed	bond dissociation enthalpy (kcal/mol)
C-N	C=Cc1ccc([NH])s1 + C[C]=O	71.4
N-H	C=Cc1ccc([N]C(C)=O)s1 + [H]	81.8
C-C	C=Cc1ccc(N[C]=O)s1 + [CH3]	89.8
C-H	[CH2]C(=O)Nc1ccc(C=C)s1 + [H]	97.5
C-H	C=[C]c1ccc(NC(C)=O)s1 + [H]	101.7
C-H	[CH]=Cc1ccc(NC(C)=O)s1 + [H]	111.8
C-N	C=Cc1cc[c]s1 + CC([NH])=O	112.5
C-H	C=Cc1[c]cc(NC(C)=O)s1 + [H]	115.5
C-H	C=Cc1c[c]c(NC(C)=O)s1 + [H]	116.1
C-C	[CH]=C + CC(=O)Nc1cc[c]s1	122.2